Bonds broken and formed (computed, gas phase, 298.15 K, bond dissociation enthalpies in kJ/mol, machine-learned potential, ±2 kJ/mol)

COCC(N)CC(=O)O + water, O → O=C(O)CO + COCCN; broken C-C in COCC(N)CC(=O)O 340, O-H in water, O 496; formed C-O in O=C(O)CO 379, C-H in COCCN 385; ΔH 836 - 764 = 72 kJ/mol